## Enthalpies of isomers (computed, isolated molecules, 298.15 K, ±0.9 kJ/mol)

### C8H14BrP

| isomer | ΔH relative to the lowest isomer listed (kJ/mol) |
| --- | --- |
| CP(C)[C@@H]1C=CCC[C@H]1Br | 0 |
| CP(C)[C@@H]1C=CCC[C@@H]1Br | 8 |

### C13H21F2N2P

| isomer | ΔH relative to the lowest isomer listed (kJ/mol) |
| --- | --- |
| CP(C)C[C@@H]1CCC[C@H]1Cc1cn[nH]c1C(F)F | 0 |
| CP(C)C[C@@H]1CCC[C@@H]1Cc1cn[nH]c1C(F)F | 5 |

### C8H15NO3

| isomer | ΔH relative to the lowest isomer listed (kJ/mol) |
| --- | --- |
| COC(=O)[C@@H]1CCC[C@@H](NO)C1 | 2 |
| COC(=O)[C@@H]1CCC[C@H](NO)C1 | 0 |